Tautomeric equilibria (computed, isolated molecules, 298.15 K, from a machine-learned potential, ±0.6 kcal/mol)

tautomer A: tautomer B, ΔH (A to B) (kcal/mol), ΔG (A to B) (kcal/mol), B at equilibrium (%)
OC(=Cc1ccccc1)OCCl: O=C(Cc1ccccc1)OCCl, -21.6, -21.7, >99
OC(=Cc1ccccc1)OCF: O=C(Cc1ccccc1)OCF, -21.1, -21.4, >99
OC(=Cc1ccccc1)OCS: O=C(Cc1ccccc1)OCS, -23.8, -23.7, >99
[O-][N+](O)=COC(O)=Cc1ccccc1: O=C(Cc1ccccc1)OC[N+](=O)[O-], -38.4, -38.4, >99
O=C(Cc1ccccc1)OC=[N+]([O-])O: O=C(Cc1ccccc1)OC[N+](=O)[O-], -16.9, -16.2, >99
O=[N+]([O-])COC(O)=Cc1ccccc1: O=C(Cc1ccccc1)OC[N+](=O)[O-], -21.5, -21.9, >99
OCOC(O)=Cc1ccco1: O=C(Cc1ccco1)OCO, -18.8, -19.2, >99
OC(=Cc1ccco1)OCOC(F)(F)F: O=C(Cc1ccco1)OCOC(F)(F)F, -16.7, -17.3, >99